## Calculated isomers (isolated molecules, 298.15 K)

### C9H14O2SSi (±0.6 kcal/mol)

isomer	relative enthalpy (kcal/mol)
C[C@@H](C[SiH3])OC(=O)Cc1cccs1	3.5
C[C@@H](Cc1cccs1)OC(=O)C[SiH3]	0.0

### C9H12N2O2S (±0.6 kcal/mol)

isomer	relative enthalpy (kcal/mol)
CONC(=S)Nc1ccc(OC)cc1	52.5
C[S@@](=O)NC(=O)NCc1ccccc1	3.9
COc1ccc(NC(=O)NSC)cc1	2.9
Cc1ccc(NC(=O)N[S@@](C)=O)cc1	0.0

### C9H15F3O (±0.2 kcal/mol)

isomer	relative enthalpy (kcal/mol)
CC(C)(C)[C@@H]1C[C@H](C(F)(F)F)CO1	0.3
CC(C)(C)[C@@H]1C[C@@H](C(F)(F)F)CO1	0.0

### C15H26O (±0.3 kcal/mol)

isomer	relative enthalpy (kcal/mol)
C1CC[C@@H]2CCC[C@H]3OCCCC[C@]23CC1	3.4
C1CC[C@@H]2CCC[C@@H]3OCCCC[C@@]23CC1	1.4
C1CC[C@@H]2CCC[C@@H]3OCCCC[C@]23CC1	0.8
C1CC[C@@H]2CCC[C@H]3OCCCC[C@@]23CC1	0.0

### C10H12F3NO2 (±0.3 kcal/mol)

isomer	relative enthalpy (kcal/mol)
Nc1ccc(C[C@@H](O)[C@@H](O)C(F)(F)F)cc1	1.5
Nc1ccc(C[C@@H](O)[C@H](O)C(F)(F)F)cc1	0.0

### C12H13BO3 (±0.7 kcal/mol)

isomer	relative enthalpy (kcal/mol)
OB(O)/C=C/C=C/C=C\Oc1ccccc1	12.1
C=C/C=C(\Cc1ccccc1)C(=O)B(O)O	0.0